Bond dissociation enthalpies of C#Cc1ccc(-c2ccc(N)cc2)o1 (computed, gas phase, 298.15 K, machine-learned potential, ±0.03 eV):

bond: radicals formed; bond dissociation enthalpy (eV)
- C-C: [C]#C + Nc1ccc(-c2cc[c]o2)cc1; 6.388
- C-C: C#Cc1cc[c]o1 + Nc1cc[c]cc1; 5.608
- C-N: C#Cc1ccc(-c2cc[c]cc2)o1 + [NH2]; 4.543
- C-H: [C]#Cc1ccc(-c2ccc(N)cc2)o1 + [H]; 5.201
- C-H: C#Cc1[c]cc(-c2ccc(N)cc2)o1 + [H]; 5.215
- C-H: C#Cc1c[c]c(-c2ccc(N)cc2)o1 + [H]; 5.190
- C-H: C#Cc1ccc(-c2[c]cc(N)cc2)o1 + [H]; 4.885
- C-H: C#Cc1ccc(-c2c[c]c(N)cc2)o1 + [H]; 4.915
- N-H: C#Cc1ccc(-c2ccc([NH])cc2)o1 + [H]; 3.837